## Bond dissociation enthalpies of Cc1ccc(C=CN=[N+]=[N-])cc1 (calculated, isolated molecules, 298.15 K, ±2 kJ/mol)

bond: radicals formed, bond dissociation enthalpy (kJ/mol)
C-C: [CH3] + [N-]=[N+]=NC=Cc1cc[c]cc1, 433.7
C-C: Cc1cc[c]cc1 + [CH]=CN=[N+]=[N-], 495.7
C-N: [CH]=Cc1ccc(C)cc1 + [N]=[N+]=[N-], 360.8
C-H: [CH2]c1ccc(C=CN=[N+]=[N-])cc1 + [H], 366.7
C-H: Cc1[c]cc(C=CN=[N+]=[N-])cc1 + [H], 470.5
C-H: Cc1c[c]c(C=CN=[N+]=[N-])cc1 + [H], 466.7
C-H: Cc1ccc([C]=CN=[N+]=[N-])cc1 + [H], 446.0
C-H: Cc1ccc(C=[C]N=[N+]=[N-])cc1 + [H], 450.9